# Calculated conformers (isolated molecules, atoms numbered as in the SMILES, hydrogens last, ±0.4 kJ/mol)

## NC(=O)[C@H]1C[C@H](CO)CC[C@@H]1C(=O)O

conformer: shape | ΔE (kJ/mol)
- 1: H15-N1-C2-O3 -12°; N1-C2-C4-C5 137°; C5-C6-C7-O8 -63°; C6-C7-O8-H23 178°; C10-C11-C12-O13 -98°; C2 on C4 equatorial; C7 on C6 axial; C12 on C11 equatorial; hydrogen bond N1-H···O13 2.29 Å | 0.00
- 2: H15-N1-C2-O3 -10°; N1-C2-C4-C5 48°; C5-C6-C7-O8 61°; C6-C7-O8-H23 67°; C10-C11-C12-O13 -136°; C2 on C4 axial; C7 on C6 equatorial; C12 on C11 axial | 0.01
- 3: H15-N1-C2-O3 -167°; N1-C2-C4-C5 45°; C5-C6-C7-O8 -64°; C6-C7-O8-H23 69°; C10-C11-C12-O13 -132°; C2 on C4 axial; C7 on C6 equatorial; C12 on C11 axial | 3.95
- 4: H15-N1-C2-O3 164°; N1-C2-C4-C5 166°; C5-C6-C7-O8 177°; C6-C7-O8-H23 -65°; C10-C11-C12-O13 -134°; C2 on C4 axial; C7 on C6 equatorial; C12 on C11 axial | 4.74
- 5: H15-N1-C2-O3 170°; N1-C2-C4-C5 7°; C5-C6-C7-O8 65°; C6-C7-O8-H23 -179°; C10-C11-C12-O13 -1°; hydrogen bond O14-H···O3 1.68 Å | 5.49

## NC(=O)[C@H]1C[C@@H](CO)CC[C@H]1C(=O)O

- 1: H15-N1-C2-O3 177°; N1-C2-C4-C5 48°; C5-C6-C7-O8 -60°; C6-C7-O8-H23 -76°; C10-C11-C12-O13 6°; C2 on C4 equatorial; C7 on C6 equatorial; C12 on C11 axial; hydrogen bond O14-H···O3 1.70 Å | 0.00
- 2: H15-N1-C2-O3 158°; N1-C2-C4-C5 -35°; C5-C6-C7-O8 -61°; C6-C7-O8-H23 179°; C10-C11-C12-O13 110°; C2 on C4 equatorial; C7 on C6 equatorial; C12 on C11 axial; hydrogen bond N1-H···O13 2.21 Å | 1.18
- 3: H15-N1-C2-O3 179°; N1-C2-C4-C5 55°; C5-C6-C7-O8 56°; C6-C7-O8-H23 64°; C10-C11-C12-O13 3°; C2 on C4 equatorial; C7 on C6 equatorial; C12 on C11 axial; hydrogen bond O14-H···O3 1.68 Å | 1.82
- 4: H15-N1-C2-O3 -179°; N1-C2-C4-C5 62°; C5-C6-C7-O8 -173°; C6-C7-O8-H23 -176°; C10-C11-C12-O13 -2°; C2 on C4 equatorial; C7 on C6 equatorial; C12 on C11 axial; hydrogen bond O14-H···O3 1.65 Å | 3.01
- 5: H15-N1-C2-O3 -11°; N1-C2-C4-C5 149°; C5-C6-C7-O8 -63°; C6-C7-O8-H23 74°; C10-C11-C12-O13 36°; C2 on C4 equatorial; C7 on C6 equatorial; C12 on C11 axial | 8.76

## NC(=O)[C@H]1C[C@@H](CO)CC[C@@H]1C(=O)O

- 1: H15-N1-C2-O3 -160°; N1-C2-C4-C5 139°; C5-C6-C7-O8 -176°; C6-C7-O8-H23 -179°; C10-C11-C12-O13 -97°; C2 on C4 equatorial; C7 on C6 equatorial; C12 on C11 equatorial; hydrogen bond N1-H···O13 2.26 Å | 0.00
- 2: H15-N1-C2-O3 -159°; N1-C2-C4-C5 136°; C5-C6-C7-O8 -63°; C6-C7-O8-H23 72°; C10-C11-C12-O13 -98°; C2 on C4 equatorial; C7 on C6 equatorial; C12 on C11 equatorial | 1.23
- 3: H15-N1-C2-O3 -11°; N1-C2-C4-C5 139°; C5-C6-C7-O8 -178°; C6-C7-O8-H23 69°; C10-C11-C12-O13 -97°; C2 on C4 equatorial; C7 on C6 equatorial; C12 on C11 equatorial; hydrogen bond N1-H···O13 2.26 Å | 1.23
- 4: H15-N1-C2-O3 -161°; N1-C2-C4-C5 142°; C5-C6-C7-O8 64°; C6-C7-O8-H23 -71°; C10-C11-C12-O13 -96°; C2 on C4 equatorial; C7 on C6 equatorial; C12 on C11 equatorial; hydrogen bond N1-H···O13 2.24 Å | 1.48

## Nc1ccc([C@H]2C(=O)NC(=O)[C@H]2C2CCC2)cc1

- 1: H19-N1-C2-C3 27°; C4-C5-C6-C7 -32°; C10-C12-C13-C14 -62° | 0.00
- 2: H19-N1-C2-C3 26°; C4-C5-C6-C7 -27°; C10-C12-C13-C14 43° | 2.26
- 3: H19-N1-C2-C3 26°; C4-C5-C6-C7 127°; C10-C12-C13-C14 -175° | 2.74
- 4: H19-N1-C2-C3 26°; C4-C5-C6-C7 151°; C10-C12-C13-C14 -63° | 4.20
- 5: H19-N1-C2-C3 -26°; C4-C5-C6-C7 127°; C10-C12-C13-C14 -75° | 6.12